## Enthalpies of isomers, calculated (gas phase, 298.15 K)

### C12H25BFN3O4S (±0.3 kcal/mol)

isomer: enthalpy above the lowest of these (kcal/mol)
- CS(=O)(=O)[C@@]1(B(O)O)C[C@@H]2C[C@@H](F)CN[C@]2(N)CCC[C@@H]1N: 0.0
- CS(=O)(=O)[C@@]1(B(O)O)C[C@@H]2C[C@H](F)CN[C@@]2(N)CCC[C@H]1N: 0.2
- CS(=O)(=O)[C@@]1(B(O)O)C[C@@H]2C[C@@H](F)CN[C@@]2(N)CCC[C@H]1N: 2.5
- CS(=O)(=O)[C@@]1(B(O)O)C[C@@H]2C[C@@H](F)CN[C@]2(N)CCC[C@H]1N: 4.9

### C14H18FN (±0.3 kcal/mol)

- C=C[C@@H](CN)C[C@H](C=C)c1ccc(F)cc1: 0.0
- C=C[C@@H](CN)C[C@@H](C=C)c1ccc(F)cc1: 0.7

### C13H16N4O5S2 (±0.3 kcal/mol)

- C#CCOC(=O)[C@@H]1CSC[C@@H](S(=O)(=O)Nc2cn[nH]c2)[C@@H]1C(N)=O: 0.0
- C#CCOC(=O)[C@@H]1CSC[C@H](S(=O)(=O)Nc2cn[nH]c2)[C@@H]1C(N)=O: 0.2
- C#CCOC(=O)[C@@H]1CSC[C@@H](S(=O)(=O)Nc2cn[nH]c2)[C@H]1C(N)=O: 0.4
- C#CCOC(=O)[C@@H]1CSC[C@H](S(=O)(=O)Nc2cn[nH]c2)[C@H]1C(N)=O: 1.1

### C14H21F2N3O (±0.3 kcal/mol)

- Cc1ncc(C[C@@H]2CCC[C@H](NO)CC2)c(C(F)F)n1: 0.0
- Cc1ncc(C[C@@H]2CCC[C@@H](NO)CC2)c(C(F)F)n1: 0.1

### C17H17N3O4 (±1 kcal/mol)

- COC(=O)[C@@H]1CCc2nc(C(=O)Nc3ccccc3O)ncc2C1: 0.0
- CN(C)c1ncc2cccc(C(=O)Nc3ccoc3O)c2c1CO: 42.0

### C10H16O2 (±0.5 kcal/mol)

- C=C/C(O)=C/C(=O)CC(C)(C)C: 0.0
- CC(C)(C)C(=O)CC(=O)C1CC1: 9.0
- C=CC[C@@H](CC=O)CCC(C)=O: 12.9
- CC(=O)C[C@@H](C=O)CC1CCC1: 15.9
- CC(=O)O[C@@H](CC1CC1)C1CC1: 22.6
- C=CO[C@@H](/C=C/C(=C)C)CCO: 39.2

### C8H12F3NO (±0.2 kcal/mol)

- FC(F)(F)[C@@H]1CC[C@@H]2OCN[C@@H]2C1: 0.0
- FC(F)(F)[C@@H]1CC[C@H]2OCN[C@H]2C1: 1.1
- FC(F)(F)[C@@H]1CC[C@H]2OCN[C@@H]2C1: 2.6
- FC(F)(F)[C@@H]1CC[C@@H]2OCN[C@H]2C1: 4.9

### C10H15NO2 (±0.2 kcal/mol)

- Cc1ccc(C[C@@H](O)[C@@H](N)O)cc1: 0.0
- Cc1ccc(C[C@@H](O)[C@H](N)O)cc1: 0.1